Proton affinities, computed (gas phase, 298.15 K, machine-learned potential, ±0.02 eV)

CC(=O)C=CC=C[SiH3]

ion formed: atom; proton affinity (eV)
CC(=[OH+])C=CC=C[SiH3]: O; 8.976

O=P(O)(O)C1CCCO1

OP(O)(=[OH+])C1CCCO1: O; 9.074
O=P(O)(O)C1CCC[OH+]1: O; 8.799

CC(=O)OC1CCCC(Br)C1

CC(=[OH+])OC1CCCC(Br)C1: O; 8.708
CC(=O)[OH+]C1CCCC(Br)C1: O; 8.194

CC(=O)OCC(=C=O)C1CC1

CC(=[OH+])OCC(=C=O)C1CC1: O; 8.681

CC(C)c1cccnc1C(F)(F)F

CC(C)c1ccc[nH+]c1C(F)(F)F: N; 9.487